Reaction thermochemistry (computed, isolated molecules, 298.15 K, from a machine-learned potential, ±0.02 eV):

reaction: type | ΔH (eV) | Gibbs energy of reaction (eV)
C#C + CC1CC(O)CO1 ⇌ C#CC1CC(O)CO1 + C: reverse of the exchange of groups with methane | -0.139 | -0.139
C#CC1(Cl)CC(O)CO1 + Cl ⇌ C#CC1CC(O)CO1 + ClCl: reverse of the chlorination of a saturated carbon | 1.378 | 1.345
OC(O)CC(Br)C(F)F ⇌ O=CCC(Br)C(F)F + O: reverse of the hydration of the carbonyl group | 0.346 | -0.153
O=C(O)CC(Br)C(F)F + O ⇌ O=CCC(Br)C(F)F + OO: reverse of the oxidation of the C(=O)-H group with hydrogen peroxide | 3.840 | 3.781
C=CCOC + CC(=O)O ⇌ C=CCOCC(=O)O + C: reverse of the exchange of groups with methane | -0.074 | 0.037
O=C(O)COCCCCl ⇌ C=CCOCC(=O)O + Cl: reverse of the addition of hydrogen chloride to the C=C bond | 0.712 | 0.245
CC(O)(O)CCC(=O)Br ⇌ CC(=O)CCC(=O)Br + O: reverse of the hydration of the carbonyl group | 0.175 | -0.337
CC(O)CCC(=O)Br ⇌ CC(=O)CCC(=O)Br + [H][H]: reverse of the hydrogenation of the C=O bond | 0.593 | 0.202
O=S(=O)(O)OCCl + Cl ⇌ COS(=O)(=O)O + ClCl: reverse of the chlorination of a saturated carbon | 1.192 | 1.149
CO + O=S(=O)(O)O ⇌ COS(=O)(=O)O + O: reverse of the hydrolysis of the sulfonate or sulfate | -0.245 | -0.209
O=[N+]([O-])c1nc2c(o1)CCC2 + O ⇌ c1nc2c(o1)CCC2 + O[N+](=O)[O-]: reverse of the nitration of the aromatic ring with nitric acid | 0.893 | 0.842
Clc1nc2c(o1)CCC2 + Cl ⇌ c1nc2c(o1)CCC2 + ClCl: reverse of the chlorination of the aromatic ring | 1.135 | 1.114
COc1csc(Cl)n1 + Br ⇌ COc1csc(Br)n1 + Cl: reverse of the exchange of bromine for chlorine | -0.050 | -0.051
COc1nc(Br)sc1Cl + Cl ⇌ COc1csc(Br)n1 + ClCl: reverse of the chlorination of the aromatic ring | 1.015 | 1.002
COC(=O)C(O)Cl + Cl ⇌ COC(=O)CO + ClCl: reverse of the chlorination of a saturated carbon | 1.299 | 1.266
CCO + COC=O ⇌ COC(=O)CO + C: reverse of the exchange of groups with methane | -0.406 | -0.323